Conformers, computed (isolated molecules, atoms numbered as in the SMILES, hydrogens last, machine-learned potential, ±0.1 kcal/mol):

N#C[C@H]1CC[C@@H]2CCNC[C@H]2N1:

| conformer | shape | energy above the lowest (kcal/mol) |
| --- | --- | --- |
| 1 | C2 on C3 equatorial; C7 on C6 equatorial; C10 on C11 equatorial; C5 on C6 equatorial; N12 on C11 equatorial | 0.00 |
| 2 | differs in other angles | 5.99 |
| 3 | differs in other angles | 6.32 |

ClCCO/C=C/C1CC1:

| conformer | shape | energy above the lowest (kcal/mol) |
| --- | --- | --- |
| 1 | Cl1-C2-C3-O4 180°; C2-C3-O4-C5 -179°; C3-O4-C5-C6 0°; C5-C6-C7-C8 -101° | 0.00 |
| 2 | Cl1-C2-C3-O4 -69°; C2-C3-O4-C5 177°; C3-O4-C5-C6 2°; C5-C6-C7-C8 -102° | 0.59 |
| 3 | Cl1-C2-C3-O4 178°; C2-C3-O4-C5 -81°; C3-O4-C5-C6 -1°; C5-C6-C7-C8 102° | 0.88 |
| 4 | Cl1-C2-C3-O4 -180°; C2-C3-O4-C5 -78°; C3-O4-C5-C6 159°; C5-C6-C7-C8 30° | 1.75 |
| 5 | Cl1-C2-C3-O4 -64°; C2-C3-O4-C5 -77°; C3-O4-C5-C6 -3°; C5-C6-C7-C8 -100° | 1.81 |

ClCCO/C=C\C1CC1:

| conformer | shape | energy above the lowest (kcal/mol) |
| --- | --- | --- |
| 1 | Cl1-C2-C3-O4 -180°; C2-C3-O4-C5 -77°; C3-O4-C5-C6 158°; C5-C6-C7-C8 -147° | 0.00 |
| 2 | Cl1-C2-C3-O4 180°; C2-C3-O4-C5 -80°; C3-O4-C5-C6 161°; C5-C6-C7-C8 -148° | 0.01 |
| 3 | Cl1-C2-C3-O4 -180°; C2-C3-O4-C5 -79°; C3-O4-C5-C6 154°; C5-C6-C7-C8 -145° | 0.01 |
| 4 | Cl1-C2-C3-O4 -65°; C2-C3-O4-C5 -75°; C3-O4-C5-C6 158°; C5-C6-C7-C8 -36° | 1.72 |
| 5 | Cl1-C2-C3-O4 68°; C2-C3-O4-C5 -179°; C3-O4-C5-C6 161°; C5-C6-C7-C8 -33° | 1.91 |

C#CCC(=N)CC(F)F:

| conformer | shape | energy above the lowest (kcal/mol) |
| --- | --- | --- |
| 1 | C2-C3-C4-N5 5°; C3-C4-C6-C7 -56°; C4-C6-C7-F8 -46° | 0.00 |
| 2 | C2-C3-C4-N5 121°; C3-C4-C6-C7 -100°; C4-C6-C7-F8 62° | 0.37 |
| 3 | C2-C3-C4-N5 -135°; C3-C4-C6-C7 50°; C4-C6-C7-F8 176° | 0.76 |
| 4 | C2-C3-C4-N5 124°; C3-C4-C6-C7 -88°; C4-C6-C7-F8 -178° | 1.26 |
| 5 | C2-C3-C4-N5 126°; C3-C4-C6-C7 -89°; C4-C6-C7-F8 57° | 1.41 |

C[Si](C)(C)[C@H](N)[C@H]1NS[C@H]2C[C@H](C(=O)[C@@H]3CCN[C@H](C#N)C3)C[C@H]12:

| conformer | shape | energy above the lowest (kcal/mol) |
| --- | --- | --- |
| 1 | C1-Si2-C5-N6 -159°; Si2-C5-N6-H35 179°; Si2-C5-C7-N8 179°; C11-C12-C13-O14 -17°; C12-C13-C15-C16 -81°; C13 on C15 equatorial; C20 on C19 equatorial | 0.00 |
| 2 | C1-Si2-C5-N6 -79°; Si2-C5-N6-H35 153°; Si2-C5-C7-N8 59°; C11-C12-C13-O14 -98°; C12-C13-C15-C16 -152°; C13 on C15 equatorial; C20 on C19 equatorial | 0.40 |
| 3 | C1-Si2-C5-N6 168°; Si2-C5-N6-H35 51°; Si2-C5-C7-N8 65°; C11-C12-C13-O14 -17°; C12-C13-C15-C16 -85°; C13 on C15 equatorial; C20 on C19 equatorial | 1.47 |
| 4 | C1-Si2-C5-N6 -76°; Si2-C5-N6-H35 -75°; Si2-C5-C7-N8 66°; C11-C12-C13-O14 -120°; C12-C13-C15-C16 165°; C13 on C15 equatorial; C20 on C19 equatorial | 1.62 |
| 5 | C1-Si2-C5-N6 163°; Si2-C5-N6-H35 -75°; Si2-C5-C7-N8 64°; C11-C12-C13-O14 -18°; C12-C13-C15-C16 107°; C13 on C15 equatorial; C20 on C19 equatorial | 2.03 |

N#CCSC(=O)Cc1cccs1:

| conformer | shape | energy above the lowest (kcal/mol) |
| --- | --- | --- |
| 1 | C2-C3-S4-C5 -175°; C3-S4-C5-O6 -2°; S4-C5-C7-C8 18°; C5-C7-C8-C9 -89° | 0.00 |
| 2 | C2-C3-S4-C5 89°; C3-S4-C5-O6 0°; S4-C5-C7-C8 -95°; C5-C7-C8-C9 107° | 0.56 |
| 3 | C2-C3-S4-C5 84°; C3-S4-C5-O6 0°; S4-C5-C7-C8 -100°; C5-C7-C8-C9 -79° | 0.70 |
| 4 | C2-C3-S4-C5 -178°; C3-S4-C5-O6 -2°; S4-C5-C7-C8 -94°; C5-C7-C8-C9 107° | 0.87 |
| 5 | C2-C3-S4-C5 -180°; C3-S4-C5-O6 -2°; S4-C5-C7-C8 -98°; C5-C7-C8-C9 -78° | 1.06 |